## Geometry, calculated (gas phase, Å, at the energy minimum)

### CC(=O)Nc1ccnc(C=O)n1, C7H7N3O2

19
CC(=O)Nc1ccnc(C=O)n1 C7H7N3O2
O -2.7380 -1.9998 -2.4707
C -2.1857 -0.1913 -1.0052
H 3.4627 -1.3444 -0.0172
C 2.1400 0.1232 0.8887
H 3.3821 -1.3635 1.7494
H 4.2494 -0.0634 0.9350
C -3.0780 -0.9905 -1.9104
C -1.9686 1.6046 0.3367
C -0.6562 1.2707 0.6115
H -4.0860 -0.5608 -2.0141
N 1.1033 -0.3905 0.1375
C -0.1786 0.1129 -0.0117
O 2.0506 1.1485 1.5285
N -2.7559 0.8868 -0.4741
H -0.0308 1.8554 1.2626
N -0.9413 -0.6210 -0.8192
H -2.4127 2.4845 0.7827
H 1.2557 -1.2410 -0.3804
C 3.3882 -0.7203 0.8703

Rotational constants (GHz): 2.047, 0.533, 0.424

### N/C=C\C(=O)OCCc1ccccc1, C11H13NO2

27
N/C=C\C(=O)OCCc1ccccc1 C11H13NO2
H -1.5886 -2.7383 -1.4550
C -0.5739 -0.8630 -1.6744
H 0.1437 -1.9233 0.0435
C 1.1291 0.4706 3.6802
H 0.6761 -0.2875 4.2952
H 0.2956 1.0251 -2.1994
C -0.3572 0.2237 -2.5222
C -0.9653 0.2822 -3.7710
H 2.4440 1.0915 5.2034
N 2.7638 2.2305 3.5243
C -2.0261 -1.8341 -3.3517
C 0.6624 0.6405 2.3236
C 2.1201 1.2491 4.1834
C -0.8381 -0.1333 0.6800
H 1.0280 -0.4372 -0.3149
C 0.0393 -0.8945 -0.3025
H -2.2737 -0.7032 -5.1604
C -1.8023 -0.7470 -4.1889
H -0.7846 1.1291 -4.4180
H 2.4980 2.4163 2.5702
H 3.4849 2.7566 3.9723
H -2.6723 -2.6400 -3.6706
H -1.8305 -0.5756 0.7285
H -0.9196 0.9119 0.3882
O 1.0898 1.4609 1.5241
O -0.3271 -0.2226 2.0151
C -1.4156 -1.8884 -2.1032

Rotational constants (GHz): 2.350, 0.251, 0.233

### CN(c1cnn[nH]1)[C@@]12NCOCCC[C@@H]1[C@H]1SCS[C@H]1N2, C12H20N6OS2

41
CN(c1cnn[nH]1)[C@@]12NCOCCC[C@@H]1[C@H]1SCS[C@H]1N2 C12H20N6OS2
H 1.5709 0.7033 -1.7353
C -0.4055 0.5549 -0.8208
N 0.2312 -1.9731 4.2525
N -0.5051 -1.0819 4.8416
O 1.5879 -1.5414 -1.8976
C 0.9656 3.9761 -0.6089
C 0.5365 -1.9190 -2.7727
H -1.0603 1.3331 -0.4402
N 0.0599 -1.8125 2.9248
C -0.7898 -0.7966 2.6512
H -0.0593 -2.7256 -2.3314
H 0.9943 -2.3111 -3.6820
H -2.9289 0.3177 2.1350
C 1.4763 1.5476 0.2310
H -1.0405 -1.0465 -3.8925
H 0.5311 -2.3837 2.2435
H -1.8158 0.6157 -2.4057
C 1.4789 -2.0630 -0.5858
H -1.8137 -0.8983 -1.5442
H 2.5514 1.7201 0.1999
N 1.1619 0.3350 0.9275
C -0.0324 -0.3176 0.4080
N -1.1631 -0.4157 1.3623
H 1.5211 -3.1552 -0.6228
C -0.3413 -0.7317 -3.1138
H -1.8189 1.6086 1.6326
S 0.6093 2.8782 -2.0221
H 1.9910 4.3328 -0.6700
C 0.8819 1.3114 -1.1558
H 0.2878 0.0407 -3.5623
H -0.5287 -2.2108 -0.1650
C -1.1537 -0.1329 -1.9663
N 0.2976 -1.7221 0.1509
H 2.3471 -1.6775 -0.0606
H 1.2535 0.3465 1.9324
H -1.8015 0.4727 4.1742
C -1.1431 -0.3297 3.9001
S 0.6945 3.0690 0.9162
H 0.2826 4.8209 -0.6436
H -2.7119 0.6488 0.4298
C -2.1988 0.6126 1.3859

Rotational constants (GHz): 0.385, 0.241, 0.178

### C=CCCC(=C=O)[S@@](C)=O, C7H10O2S

20
C=CCCC(=C=O)[S@@](C)=O C7H10O2S
H -1.0465 0.8586 1.5604
C -2.2769 0.3470 -0.0973
H 2.6242 0.4911 -1.4388
C 0.5464 -0.8290 0.1060
H -3.0351 -0.3429 -0.4555
H -2.3307 -0.2916 1.9392
H -0.2082 -1.4744 1.9730
H 3.8836 0.6602 -0.1973
C 0.5705 -1.0214 -1.1938
H -2.4723 1.6242 -1.7623
S 1.8300 0.1908 0.8018
C -1.9708 1.4192 -0.8273
C 3.0367 0.0641 -0.5263
C -0.6142 -1.1775 1.0040
H 3.3337 -0.9730 -0.6670
H -1.1376 -2.0451 0.5999
O 0.6728 -1.2098 -2.3350
C -1.5937 -0.0063 1.1856
H -1.2069 2.1128 -0.4989
O 1.3950 1.6031 0.8297

Rotational constants (GHz): 1.497, 0.909, 0.761

### COc1ccc([C@@H](N)Cc2ccco2)cc1, C13H15NO2

31
COc1ccc([C@@H](N)Cc2ccco2)cc1 C13H15NO2
H 2.7705 0.3982 -1.0970
C -2.0165 -1.9864 0.8189
C 0.7526 1.6194 0.0156
C -0.8059 -1.2973 0.9172
C 3.6411 3.1523 1.4664
H -5.3560 -3.7769 0.1175
H -4.6628 -2.6256 1.2797
N 1.9173 -0.1399 -1.1870
H 0.0340 1.8096 0.8138
C -0.9033 -0.7416 -1.4071
H 4.6541 4.3030 -0.0701
C 2.7536 3.1924 -0.5741
H 0.2990 1.9169 -0.9300
O 2.5118 2.3928 1.4921
H -0.4611 -0.2704 -2.2740
C -2.1028 -1.4193 -1.5231
H 2.1751 -1.1176 -1.2202
C -4.4347 -3.3359 0.4830
H -3.7852 -4.1212 0.8738
C 3.8411 3.6670 0.2308
H -2.4262 -2.4671 1.6936
C -2.6664 -2.0456 -0.4084
H -2.6231 -1.4837 -2.4681
O -3.8453 -2.6894 -0.6266
C 1.0465 0.1122 -0.0409
H -0.3015 -1.2584 1.8749
C 1.9759 2.4291 0.2360
H 1.5080 -0.1675 0.9143
H 2.5693 3.3907 -1.6153
H 4.1766 3.2290 2.3940
C -0.2356 -0.6686 -0.1797

Rotational constants (GHz): 1.947, 0.196, 0.188

### CP(C)(=O)CC=O, C4H9O2P

16
CP(C)(=O)CC=O C4H9O2P
P -0.3514 0.1899 0.5546
H 0.5687 -2.8292 0.5832
H 1.0107 1.8536 1.5904
C 1.1038 -0.7580 -0.0027
H -1.7312 -0.7310 -1.1621
C 0.2753 1.8592 0.7880
H -0.8944 0.7217 -1.7409
O -0.9838 -0.4026 1.7476
H 1.5316 -0.3082 -0.8980
H -2.2889 0.8687 -0.6440
H -0.5542 2.5006 1.0818
C 0.6966 -2.1755 -0.2925
H 1.8200 -0.7311 0.8202
H 0.7296 2.2479 -0.1223
C -1.4116 0.2741 -0.8935
O 0.4792 -2.5800 -1.4100

Rotational constants (GHz): 3.568, 1.455, 1.415